## Effects of one substituent (calculated, gas phase)

### Length of the C:C bond

{"substituent": "trifluoromethyl", "molecule": "C#Cc1nc(C(F)(F)F)co1", "length_of_the_c_c_bond_angstrom": 1.350}
{"substituent": "H", "molecule": "C#Cc1ncco1", "length_of_the_c_c_bond_angstrom": 1.351}
{"substituent": "hydroxymethyl", "molecule": "C#Cc1nc(CO)co1", "length_of_the_c_c_bond_angstrom": 1.351}
{"substituent": "fluoro", "molecule": "C#Cc1nc(F)co1", "length_of_the_c_c_bond_angstrom": 1.351}
{"substituent": "bromo", "molecule": "C#Cc1nc(Br)co1", "length_of_the_c_c_bond_angstrom": 1.352}
{"substituent": "nitro", "molecule": "C#Cc1nc([N+](=O)[O-])co1", "length_of_the_c_c_bond_angstrom": 1.352}
{"substituent": "chloro", "molecule": "C#Cc1nc(Cl)co1", "length_of_the_c_c_bond_angstrom": 1.353}
{"substituent": "carbamoyl", "molecule": "C#Cc1nc(C(N)=O)co1", "length_of_the_c_c_bond_angstrom": 1.353}
{"substituent": "methylsulfonyl", "molecule": "C#Cc1nc(S(C)(=O)=O)co1", "length_of_the_c_c_bond_angstrom": 1.353}
{"substituent": "aminomethyl", "molecule": "C#Cc1nc(CN)co1", "length_of_the_c_c_bond_angstrom": 1.353}
{"substituent": "isopropyl", "molecule": "C#Cc1nc(C(C)C)co1", "length_of_the_c_c_bond_angstrom": 1.353}
{"substituent": "methyl", "molecule": "C#Cc1nc(C)co1", "length_of_the_c_c_bond_angstrom": 1.353}
{"substituent": "carboxy", "molecule": "C#Cc1nc(C(=O)O)co1", "length_of_the_c_c_bond_angstrom": 1.353}
{"substituent": "ethyl", "molecule": "C#Cc1nc(CC)co1", "length_of_the_c_c_bond_angstrom": 1.353}
{"substituent": "benzyl", "molecule": "C#Cc1nc(Cc2ccccc2)co1", "length_of_the_c_c_bond_angstrom": 1.353}
{"substituent": "tert-butyl", "molecule": "C#Cc1nc(C(C)(C)C)co1", "length_of_the_c_c_bond_angstrom": 1.354}
{"substituent": "hydroxy", "molecule": "C#Cc1nc(O)co1", "length_of_the_c_c_bond_angstrom": 1.355}
{"substituent": "cyclopropyl", "molecule": "C#Cc1nc(C2CC2)co1", "length_of_the_c_c_bond_angstrom": 1.355}
{"substituent": "methylthio", "molecule": "C#Cc1nc(SC)co1", "length_of_the_c_c_bond_angstrom": 1.355}
{"substituent": "methoxycarbonyl", "molecule": "C#Cc1nc(C(=O)OC)co1", "length_of_the_c_c_bond_angstrom": 1.356}
{"substituent": "cyano", "molecule": "C#Cc1nc(C#N)co1", "length_of_the_c_c_bond_angstrom": 1.356}
{"substituent": "acetamido", "molecule": "C#Cc1nc(NC(C)=O)co1", "length_of_the_c_c_bond_angstrom": 1.356}
{"substituent": "acetyl", "molecule": "C#Cc1nc(C(C)=O)co1", "length_of_the_c_c_bond_angstrom": 1.357}
{"substituent": "acetoxy", "molecule": "C#Cc1nc(OC(C)=O)co1", "length_of_the_c_c_bond_angstrom": 1.357}
{"substituent": "ethynyl", "molecule": "C#Cc1coc(C#C)n1", "length_of_the_c_c_bond_angstrom": 1.357}
{"substituent": "formyl", "molecule": "C#Cc1nc(C=O)co1", "length_of_the_c_c_bond_angstrom": 1.357}
{"substituent": "vinyl", "molecule": "C#Cc1nc(C=C)co1", "length_of_the_c_c_bond_angstrom": 1.357}
{"substituent": "amino", "molecule": "C#Cc1nc(N)co1", "length_of_the_c_c_bond_angstrom": 1.358}
{"substituent": "phenyl", "molecule": "C#Cc1nc(-c2ccccc2)co1", "length_of_the_c_c_bond_angstrom": 1.358}
{"substituent": "methoxy", "molecule": "C#Cc1nc(OC)co1", "length_of_the_c_c_bond_angstrom": 1.359}
{"substituent": "dimethylamino", "molecule": "C#Cc1nc(N(C)C)co1", "length_of_the_c_c_bond_angstrom": 1.363}

### Length of the C=O bond

{"substituent": "dimethylamino", "molecule": "CN(C)CCC(=O)O", "length_of_the_c_o_bond_angstrom": 1.202}
{"substituent": "nitro", "molecule": "O=C(O)CC[N+](=O)[O-]", "length_of_the_c_o_bond_angstrom": 1.202}
{"substituent": "dimethylphosphino", "molecule": "CP(C)CCC(=O)O", "length_of_the_c_o_bond_angstrom": 1.202}
{"substituent": "trifluoromethyl", "molecule": "O=C(O)CCC(F)(F)F", "length_of_the_c_o_bond_angstrom": 1.202}
{"substituent": "cyano", "molecule": "N#CCCC(=O)O", "length_of_the_c_o_bond_angstrom": 1.202}
{"substituent": "ethynyl", "molecule": "C#CCCC(=O)O", "length_of_the_c_o_bond_angstrom": 1.203}
{"substituent": "H", "molecule": "CCC(=O)O", "length_of_the_c_o_bond_angstrom": 1.203}
{"substituent": "bromo", "molecule": "O=C(O)CCBr", "length_of_the_c_o_bond_angstrom": 1.203}
{"substituent": "carboxy", "molecule": "O=C(O)CCC(=O)O", "length_of_the_c_o_bond_angstrom": 1.203}
{"substituent": "methylthio", "molecule": "CSCCC(=O)O", "length_of_the_c_o_bond_angstrom": 1.203}
{"substituent": "propynyl", "molecule": "CC#CCCC(=O)O", "length_of_the_c_o_bond_angstrom": 1.203}
{"substituent": "ethyl", "molecule": "CCCCC(=O)O", "length_of_the_c_o_bond_angstrom": 1.203}
{"substituent": "isopropenyl", "molecule": "C=C(C)CCC(=O)O", "length_of_the_c_o_bond_angstrom": 1.203}
{"substituent": "formyl", "molecule": "O=CCCC(=O)O", "length_of_the_c_o_bond_angstrom": 1.203}
{"substituent": "cyclobutyl", "molecule": "O=C(O)CCC1CCC1", "length_of_the_c_o_bond_angstrom": 1.203}
{"substituent": "2-furyl", "molecule": "O=C(O)CCc1ccco1", "length_of_the_c_o_bond_angstrom": 1.203}
{"substituent": "2-thienyl", "molecule": "O=C(O)CCc1cccs1", "length_of_the_c_o_bond_angstrom": 1.203}
{"substituent": "vinyl", "molecule": "C=CCCC(=O)O", "length_of_the_c_o_bond_angstrom": 1.203}
{"substituent": "chloro", "molecule": "O=C(O)CCCl", "length_of_the_c_o_bond_angstrom": 1.203}
{"substituent": "methoxymethyl", "molecule": "COCCCC(=O)O", "length_of_the_c_o_bond_angstrom": 1.203}
{"substituent": "4-pyridyl", "molecule": "O=C(O)CCc1ccncc1", "length_of_the_c_o_bond_angstrom": 1.203}
{"substituent": "4-cyanophenyl", "molecule": "N#Cc1ccc(CCC(=O)O)cc1", "length_of_the_c_o_bond_angstrom": 1.203}
{"substituent": "4-chlorophenyl", "molecule": "O=C(O)CCc1ccc(Cl)cc1", "length_of_the_c_o_bond_angstrom": 1.203}
{"substituent": "acetoxy", "molecule": "CC(=O)OCCC(=O)O", "length_of_the_c_o_bond_angstrom": 1.203}
{"substituent": "4-nitrophenyl", "molecule": "O=C(O)CCc1ccc([N+](=O)[O-])cc1", "length_of_the_c_o_bond_angstrom": 1.204}
{"substituent": "4-fluorophenyl", "molecule": "O=C(O)CCc1ccc(F)cc1", "length_of_the_c_o_bond_angstrom": 1.204}
{"substituent": "4-(trifluoromethyl)phenyl", "molecule": "O=C(O)CCc1ccc(C(F)(F)F)cc1", "length_of_the_c_o_bond_angstrom": 1.204}
{"substituent": "4-methoxyphenyl", "molecule": "COc1ccc(CCC(=O)O)cc1", "length_of_the_c_o_bond_angstrom": 1.204}
{"substituent": "allyl", "molecule": "C=CCCCC(=O)O", "length_of_the_c_o_bond_angstrom": 1.204}
{"substituent": "phenoxy", "molecule": "O=C(O)CCOc1ccccc1", "length_of_the_c_o_bond_angstrom": 1.204}
{"substituent": "benzyl", "molecule": "O=C(O)CCCc1ccccc1", "length_of_the_c_o_bond_angstrom": 1.204}
{"substituent": "acetyl", "molecule": "CC(=O)CCC(=O)O", "length_of_the_c_o_bond_angstrom": 1.204}
{"substituent": "fluoromethyl", "molecule": "O=C(O)CCCF", "length_of_the_c_o_bond_angstrom": 1.204}
{"substituent": "carboxymethyl", "molecule": "O=C(O)CCCC(=O)O", "length_of_the_c_o_bond_angstrom": 1.204}
{"substituent": "cyanomethyl", "molecule": "N#CCCCC(=O)O", "length_of_the_c_o_bond_angstrom": 1.205}
{"substituent": "methylsulfonyl", "molecule": "CS(=O)(=O)CCC(=O)O", "length_of_the_c_o_bond_angstrom": 1.205}
{"substituent": "acetamido", "molecule": "CC(=O)NCCC(=O)O", "length_of_the_c_o_bond_angstrom": 1.206}
{"substituent": "hydroxymethyl", "molecule": "O=C(O)CCCO", "length_of_the_c_o_bond_angstrom": 1.206}
{"substituent": "carbamoyl", "molecule": "NC(=O)CCC(=O)O", "length_of_the_c_o_bond_angstrom": 1.207}
{"substituent": "2-hydroxyethyl", "molecule": "O=C(O)CCCCO", "length_of_the_c_o_bond_angstrom": 1.207}

### Length of the N-O bond

{"substituent": "methylsulfonyl", "molecule": "CS(=O)(=O)C#[N+][O-]", "length_of_the_n_o_bond_angstrom": 1.187}
{"substituent": "trifluoromethyl", "molecule": "[O-][N+]#CC(F)(F)F", "length_of_the_n_o_bond_angstrom": 1.189}
{"substituent": "cyano", "molecule": "N#CC#[N+][O-]", "length_of_the_n_o_bond_angstrom": 1.191}
{"substituent": "carboxy", "molecule": "O=C(O)C#[N+][O-]", "length_of_the_n_o_bond_angstrom": 1.192}
{"substituent": "methoxycarbonyl", "molecule": "COC(=O)C#[N+][O-]", "length_of_the_n_o_bond_angstrom": 1.194}
{"substituent": "difluoromethyl", "molecule": "[O-][N+]#CC(F)F", "length_of_the_n_o_bond_angstrom": 1.195}
{"substituent": "acetyl", "molecule": "CC(=O)C#[N+][O-]", "length_of_the_n_o_bond_angstrom": 1.198}
{"substituent": "silyl", "molecule": "[O-][N+]#C[SiH3]", "length_of_the_n_o_bond_angstrom": 1.199}
{"substituent": "fluoro", "molecule": "[O-][N+]#CF", "length_of_the_n_o_bond_angstrom": 1.200}
{"substituent": "trifluoromethoxy", "molecule": "[O-][N+]#COC(F)(F)F", "length_of_the_n_o_bond_angstrom": 1.200}
{"substituent": "ethynyl", "molecule": "C#CC#[N+][O-]", "length_of_the_n_o_bond_angstrom": 1.202}
{"substituent": "bromo", "molecule": "[O-][N+]#CBr", "length_of_the_n_o_bond_angstrom": 1.202}
{"substituent": "chloro", "molecule": "[O-][N+]#CCl", "length_of_the_n_o_bond_angstrom": 1.203}
{"substituent": "chloromethyl", "molecule": "[O-][N+]#CCCl", "length_of_the_n_o_bond_angstrom": 1.204}
{"substituent": "fluoromethyl", "molecule": "[O-][N+]#CCF", "length_of_the_n_o_bond_angstrom": 1.204}
{"substituent": "acetoxy", "molecule": "CC(=O)OC#[N+][O-]", "length_of_the_n_o_bond_angstrom": 1.204}
{"substituent": "mercapto", "molecule": "[O-][N+]#CS", "length_of_the_n_o_bond_angstrom": 1.205}
{"substituent": "2-furyl", "molecule": "[O-][N+]#Cc1ccco1", "length_of_the_n_o_bond_angstrom": 1.206}
{"substituent": "propynyl", "molecule": "CC#CC#[N+][O-]", "length_of_the_n_o_bond_angstrom": 1.206}
{"substituent": "4-nitrophenyl", "molecule": "O=[N+]([O-])c1ccc(C#[N+][O-])cc1", "length_of_the_n_o_bond_angstrom": 1.206}
{"substituent": "4-pyridyl", "molecule": "[O-][N+]#Cc1ccncc1", "length_of_the_n_o_bond_angstrom": 1.206}
{"substituent": "4-cyanophenyl", "molecule": "N#Cc1ccc(C#[N+][O-])cc1", "length_of_the_n_o_bond_angstrom": 1.206}
{"substituent": "4-(trifluoromethyl)phenyl", "molecule": "[O-][N+]#Cc1ccc(C(F)(F)F)cc1", "length_of_the_n_o_bond_angstrom": 1.207}
{"substituent": "carboxymethyl", "molecule": "O=C(O)CC#[N+][O-]", "length_of_the_n_o_bond_angstrom": 1.207}
{"substituent": "methoxymethyl", "molecule": "COCC#[N+][O-]", "length_of_the_n_o_bond_angstrom": 1.208}
{"substituent": "vinyl", "molecule": "C=CC#[N+][O-]", "length_of_the_n_o_bond_angstrom": 1.208}
{"substituent": "4-fluorophenyl", "molecule": "[O-][N+]#Cc1ccc(F)cc1", "length_of_the_n_o_bond_angstrom": 1.210}
{"substituent": "2-oxopropyl", "molecule": "CC(=O)CC#[N+][O-]", "length_of_the_n_o_bond_angstrom": 1.210}
{"substituent": "acetamido", "molecule": "CC(=O)NC#[N+][O-]", "length_of_the_n_o_bond_angstrom": 1.210}
{"substituent": "phenyl", "molecule": "[O-][N+]#Cc1ccccc1", "length_of_the_n_o_bond_angstrom": 1.210}
{"substituent": "4-methylphenyl", "molecule": "Cc1ccc(C#[N+][O-])cc1", "length_of_the_n_o_bond_angstrom": 1.211}
{"substituent": "benzyl", "molecule": "[O-][N+]#CCc1ccccc1", "length_of_the_n_o_bond_angstrom": 1.213}
{"substituent": "methyl", "molecule": "CC#[N+][O-]", "length_of_the_n_o_bond_angstrom": 1.214}
{"substituent": "ethyl", "molecule": "CCC#[N+][O-]", "length_of_the_n_o_bond_angstrom": 1.214}
{"substituent": "methoxy", "molecule": "COC#[N+][O-]", "length_of_the_n_o_bond_angstrom": 1.214}
{"substituent": "cyclopropyl", "molecule": "[O-][N+]#CC1CC1", "length_of_the_n_o_bond_angstrom": 1.214}
{"substituent": "isopropyl", "molecule": "CC(C)C#[N+][O-]", "length_of_the_n_o_bond_angstrom": 1.214}
{"substituent": "tert-butyl", "molecule": "CC(C)(C)C#[N+][O-]", "length_of_the_n_o_bond_angstrom": 1.215}
{"substituent": "amino", "molecule": "NC#[N+][O-]", "length_of_the_n_o_bond_angstrom": 1.217}
{"substituent": "dimethylamino", "molecule": "CN(C)C#[N+][O-]", "length_of_the_n_o_bond_angstrom": 1.218}